## Calculated acidities (gas phase, 298.15 K, ±0.5 kcal/mol)

### O=c1cc(CF)[nH]c(=O)[nH]1

ion formed	atom	deprotonation enthalpy (kcal/mol)
O=c1cc(CF)[n-]c(=O)[nH]1	N	329.6
O=c1cc(CF)[nH]c(=O)[n-]1	N	343.3

### O=c1cc(CO)[nH]c(=O)[nH]1

ion formed	atom	deprotonation enthalpy (kcal/mol)
O=c1cc(CO)[n-]c(=O)[nH]1	N	327.1
O=c1cc(CO)[nH]c(=O)[n-]1	N	344.9

### O=c1cc(Cc2ccccc2)[nH]c(=O)[nH]1

ion formed	atom	deprotonation enthalpy (kcal/mol)
O=c1cc(Cc2ccccc2)[n-]c(=O)[nH]1	N	333.6
O=c1cc(Cc2ccccc2)[nH]c(=O)[n-]1	N	346.7

### O=c1cc(F)[nH]c(=O)[nH]1

ion formed	atom	deprotonation enthalpy (kcal/mol)
O=c1cc(F)[n-]c(=O)[nH]1	N	322.2
O=c1cc(F)[nH]c(=O)[n-]1	N	340.7